**Electron affinities of radicals (calculated, isolated molecules, 298.15 K, from a machine-learned potential, ±0.5 kcal/mol)**

{"radical": "COc1cocc1[O]", "anion": "COc1cocc1[O-]", "electron_affinity_kcal_per_mol": 44.2}